Vibrations (computed, isolated molecules, harmonic)

CN[C@H]1CC[C@@H](C#N)[C@@](C)(C#N)NC1, C10H16N4

Harmonic vibrations (cm^-1): 44, 75, 102, 113, 145, 149, 174, 197, 237, 245, 250, 294, 315, 326, 361, 390, 408, 450, 481, 521, 536, 565, 618, 636, 700, 732, 768, 799, 883, 912, 936, 957, 1013, 1018, 1026, 1075, 1098, 1118, 1135, 1149, 1157, 1174, 1198, 1219, 1230, 1260, 1279, 1288, 1319, 1332, 1344, 1371, 1402, 1410, 1421, 1423, 1463, 1484, 1492, 1497, 1497, 1503, 1508, 1517, 1522, 1530, 2272, 2292, 2947, 2980, 3001, 3029, 3052, 3056, 3064, 3075, 3083, 3107, 3110, 3129, 3134, 3154, 3532, 3546
Zero-point energy: 162.0 kcal/mol
Entropy at 298.15 K (vibrations below 60 cm^-1 counted as 60): 492.0 J/(mol K)
Rotational constants (GHz): 1.174, 0.454, 0.405

CN[C@H]1CC[C@@H](C#N)[C@]2(O[C@H]3CCC[C@@H]3C)CC[C@H](C#N)C[C@H]2C1, C20H31N3O

Harmonic vibrations (cm^-1): 27, 41, 58, 64, 70, 83, 100, 114, 116, 143, 148, 151, 171, 193, 198, 231, 240, 257, 275, 282, 293, 300, 327, 335, 354, 372, 384, 403, 433, 445, 460, 472, 484, 516, 525, 542, 566, 588, 605, 616, 665, 695, 758, 780, 783, 805, 816, 829, 833, 874, 896, 904, 911, 922, 937, 947, 974, 979, 986, 1002, 1015, 1020, 1026, 1040, 1047, 1072, 1086, 1090, 1096, 1113, 1117, 1127, 1138, 1147, 1150, 1153, 1165, 1174, 1176, 1199, 1208, 1217, 1225, 1232, 1239, 1259, 1264, 1270, 1290, 1298, 1298, 1316, 1323, 1326, 1331, 1334, 1341, 1345, 1358, 1362, 1369, 1385, 1386, 1390, 1396, 1401, 1406, 1407, 1411, 1415, 1420, 1461, 1480, 1486, 1493, 1494, 1497, 1497, 1500, 1502, 1504, 1507, 1512, 1516, 1523, 1527, 2282, 2284, 2907, 2975, 3003, 3012, 3023, 3023, 3026, 3034, 3039, 3046, 3047, 3049, 3054, 3064, 3066, 3068, 3072, 3074, 3082, 3093, 3094, 3099, 3101, 3105, 3110, 3117, 3126, 3130, 3135, 3147, 3521
Zero-point energy: 307.6 kcal/mol
Entropy at 298.15 K (vibrations below 60 cm^-1 counted as 60): 668.1 J/(mol K)
Rotational constants (GHz): 0.300, 0.195, 0.157

CN[C@H]1CC[C@H](C#N)c2c(/C(C)=N\OC(=O)OC)ccnc2C1, C16H20N4O3

Harmonic vibrations (cm^-1): 26, 38, 48, 70, 73, 80, 93, 95, 121, 129, 148, 160, 169, 193, 220, 225, 235, 245, 271, 285, 297, 301, 321, 367, 377, 410, 419, 438, 473, 498, 509, 533, 563, 598, 619, 643, 647, 675, 692, 717, 774, 786, 799, 807, 822, 848, 888, 905, 916, 929, 956, 962, 973, 987, 1024, 1048, 1048, 1061, 1083, 1104, 1110, 1122, 1141, 1162, 1169, 1184, 1190, 1194, 1212, 1220, 1242, 1254, 1276, 1284, 1289, 1309, 1336, 1348, 1369, 1377, 1390, 1398, 1416, 1420, 1452, 1461, 1474, 1479, 1484, 1486, 1490, 1495, 1503, 1506, 1510, 1514, 1516, 1530, 1603, 1631, 1690, 1862, 2284, 2942, 2976, 3041, 3042, 3053, 3053, 3062, 3072, 3077, 3084, 3110, 3110, 3121, 3125, 3144, 3157, 3170, 3177, 3198, 3513
Zero-point energy: 220.7 kcal/mol
Entropy at 298.15 K (vibrations below 60 cm^-1 counted as 60): 647.3 J/(mol K)
Rotational constants (GHz): 0.309, 0.268, 0.221

CN[C@H]1CC[C@@H](C#N)c2c(/C(C)=N/OC(=O)OC)ccnc2C1, C16H20N4O3

Harmonic vibrations (cm^-1): 14, 27, 35, 61, 68, 78, 83, 94, 113, 137, 138, 152, 162, 173, 180, 197, 216, 252, 266, 276, 296, 313, 334, 336, 363, 397, 405, 437, 453, 467, 481, 516, 547, 585, 607, 625, 652, 673, 709, 753, 766, 792, 811, 813, 848, 856, 884, 898, 918, 941, 972, 983, 984, 993, 1021, 1035, 1048, 1060, 1085, 1114, 1118, 1134, 1145, 1157, 1166, 1176, 1191, 1203, 1219, 1229, 1238, 1264, 1278, 1285, 1288, 1318, 1331, 1344, 1358, 1365, 1378, 1398, 1410, 1420, 1448, 1463, 1483, 1484, 1487, 1488, 1491, 1495, 1498, 1499, 1506, 1508, 1511, 1528, 1601, 1632, 1674, 1853, 2286, 2991, 3013, 3024, 3037, 3041, 3052, 3070, 3078, 3082, 3090, 3094, 3122, 3122, 3125, 3154, 3155, 3179, 3186, 3215, 3512
Zero-point energy: 220.4 kcal/mol
Entropy at 298.15 K (vibrations below 60 cm^-1 counted as 60): 661.8 J/(mol K)
Rotational constants (GHz): 0.525, 0.117, 0.111

CN[C@H]1CC[C@@H](C#N)c2c(/C(C)=N\OC(=O)OC)ccnc2C1, C16H20N4O3

Harmonic vibrations (cm^-1): 28, 40, 51, 72, 81, 86, 94, 103, 119, 130, 141, 148, 163, 182, 186, 202, 246, 256, 268, 273, 294, 308, 342, 368, 373, 386, 421, 428, 444, 456, 486, 509, 544, 597, 621, 628, 654, 677, 713, 733, 780, 787, 803, 811, 847, 851, 886, 900, 930, 943, 957, 975, 984, 990, 1029, 1046, 1058, 1068, 1084, 1109, 1123, 1125, 1147, 1165, 1172, 1180, 1192, 1214, 1226, 1232, 1241, 1264, 1281, 1285, 1296, 1322, 1323, 1341, 1352, 1370, 1392, 1399, 1415, 1421, 1451, 1464, 1479, 1483, 1484, 1485, 1487, 1494, 1499, 1500, 1503, 1508, 1511, 1528, 1603, 1629, 1691, 1835, 2288, 2912, 2974, 3023, 3039, 3043, 3058, 3071, 3072, 3074, 3088, 3091, 3110, 3130, 3138, 3157, 3162, 3177, 3188, 3199, 3525
Zero-point energy: 220.6 kcal/mol
Entropy at 298.15 K (vibrations below 60 cm^-1 counted as 60): 651.3 J/(mol K)
Rotational constants (GHz): 0.389, 0.196, 0.160

CN[C@H]1CC[C@@H](C(=O)c2ncco2)CN1, C10H15N3O2

Harmonic vibrations (cm^-1): 29, 46, 62, 88, 122, 150, 192, 205, 230, 247, 278, 308, 336, 405, 444, 461, 540, 543, 622, 653, 663, 715, 753, 774, 790, 820, 828, 875, 882, 907, 930, 952, 960, 973, 998, 1064, 1066, 1090, 1116, 1118, 1142, 1144, 1154, 1164, 1170, 1200, 1216, 1267, 1282, 1304, 1323, 1337, 1356, 1368, 1382, 1392, 1406, 1430, 1456, 1479, 1490, 1492, 1495, 1502, 1516, 1526, 1532, 1579, 1749, 3016, 3024, 3029, 3046, 3047, 3053, 3083, 3089, 3098, 3103, 3121, 3277, 3305, 3522, 3544
Zero-point energy: 159.3 kcal/mol
Entropy at 298.15 K (vibrations below 60 cm^-1 counted as 60): 490.2 J/(mol K)
Rotational constants (GHz): 1.464, 0.296, 0.284